Calculated positions (Å) and forces (kJ/mol/Å, ±0.9), distorted molecules. Atoms in the order of the SMILES, hydrogens last

**CC(=O)N[C@H]1CC[C@@H](C(C)=O)C1=O**

Energy above the relaxed shape: 54.5 kJ/mol

atom x y z Fx Fy Fz
C1 -2.758 1.823 -1.271 6.8 -240.2 -67.6
C2 -1.567 1.101 -0.643 -92.0 89.7 50.5
O3 -1.590 -0.095 -0.370 37.1 72.0 -34.0
N4 -0.518 1.926 -0.307 -144.5 -61.4 -54.6
C5 0.612 1.304 0.218 402.7 44.3 56.0
C6 0.636 0.783 1.664 -189.1 -30.2 -44.5
C7 1.708 -0.286 1.671 55.8 -44.3 53.1
C8 1.552 -0.992 0.323 -88.1 -33.1 126.5
C9 0.482 -2.154 0.401 155.1 125.0 152.5
C10 0.149 -2.744 -0.859 -228.7 -156.5 -137.7
O11 0.093 -2.524 1.483 -14.0 3.3 -27.0
C12 1.152 0.081 -0.613 -153.3 121.3 135.0
O13 1.152 0.074 -1.796 30.2 -21.6 -190.1
H14 -2.686 2.862 -1.318 37.0 159.5 -6.2
H15 -3.679 1.563 -0.753 12.0 -14.2 12.2
H16 -2.842 1.404 -2.295 -6.5 36.6 47.3
H17 -0.513 2.892 -0.596 -1.3 -35.9 3.0
H18 1.503 2.053 0.145 -132.8 -100.6 2.0
H19 -0.368 0.311 1.858 91.3 31.3 -5.8
H20 0.756 1.585 2.367 22.8 24.6 38.4
H21 2.727 0.140 1.696 -40.3 2.7 17.4
H22 1.588 -0.972 2.541 14.5 40.0 -75.1
H23 2.456 -1.415 -0.029 89.2 -70.9 -35.3
H24 0.932 -2.839 -1.565 100.1 15.5 -41.0
H25 -0.303 -3.741 -0.713 17.3 45.6 5.5
H26 -0.619 -2.126 -1.348 18.9 -2.4 19.2

**C=CO[C@H](C=C)CC(C)=O**

Energy above the relaxed shape: 985.3 kJ/mol

atom x y z Fx Fy Fz
C1 2.670 0.651 -0.541 1429.6 -1386.4 -1054.9
C2 1.756 1.097 -0.024 -538.0 1292.8 711.6
O3 0.526 1.147 0.002 -691.8 -445.4 63.5
C4 -0.015 -0.308 -0.370 434.2 406.6 -391.4
C5 -0.220 -0.230 -1.850 50.6 -384.2 -374.2
C6 0.079 -1.456 -2.533 -358.0 1009.1 -521.2
C7 -1.126 -0.467 0.318 -1356.7 144.4 60.0
C8 -1.165 -0.436 1.813 -1071.3 1894.9 -986.1
C9 -1.761 0.756 2.649 26.1 -44.4 17.8
O10 -0.667 -1.220 2.251 1261.5 -2034.0 1266.1
H11 2.435 -0.609 -1.040 72.0 322.0 100.3
H12 3.746 0.819 -0.878 -184.0 53.6 146.8
H13 2.063 2.136 0.284 -7.0 -5.9 55.9
H14 0.668 -1.061 -0.066 131.4 -32.5 -8.7
H15 -0.681 0.580 -2.586 104.6 -124.6 254.2
H16 -0.019 -1.259 -3.792 27.6 -138.5 369.1
H17 0.453 -2.225 -2.113 250.8 -519.9 250.4
H18 -1.810 -1.411 -0.046 201.1 177.3 94.8
H19 -2.054 0.441 -0.031 261.6 -208.5 55.9
H20 -2.883 0.761 2.493 123.4 21.9 58.4
H21 -1.306 1.683 2.236 -49.1 -43.5 35.6
H22 -1.372 0.568 3.743 -118.4 44.9 -203.7